Calculated reaction enthalpies from bond strengths (isolated molecules, 298.15 K, bond dissociation enthalpies in kJ/mol, ±1.8 kJ/mol)

CC=CCCN + [H][H] (hydrogen) → C=CCCN + C (methane); broken C-C in CC=CCCN 425, H-H in [H][H] (hydrogen) 435; formed C-H in C=CCCN 465, C-H in C (methane) 438; ΔH 860 - 903 = -43 kJ/mol